**Calculated proton affinities of Oc1cscc1O (isolated molecules, 298.15 K, machine-learned potential, ±0.019 eV)**

ion formed: atom, proton affinity (eV)
Oc1cscc1[OH2+]: O, 7.693